Computed positions (nm), displacements from the relaxed shape (nm), forces (kJ/mol/nm, ±9) and work on the way back, half of force times distance (kJ/mol), distorted molecules. Atoms in the order of the SMILES, hydrogens last

CO/C=C/Oc1ccccc1

atom,x (nm),y (nm),z (nm),dx (nm),dy (nm),dz (nm),Fx (kJ/mol/nm),Fy (kJ/mol/nm),Fz (kJ/mol/nm),work (kJ/mol)
C1,0.2403,-0.0223,0.3011,-0.0037,-0.0050,-0.0035,1488,14585,1551,41.9
O2,0.3145,0.0423,0.1774,0.0103,-0.0103,-0.0199,2265,-229,10274,89.4
C3,0.2435,0.0432,0.0793,0.0005,0.0044,0.0018,258,1158,-5792,2.6
C4,0.1429,-0.0241,0.0471,0.0088,0.0093,-0.0037,-9162,-7131,-1134,71.4
O5,0.0979,-0.0666,-0.0877,0.0034,-0.0209,-0.0069,-465,2495,898,30.0
C6,-0.0408,-0.0321,-0.1195,-0.0038,-0.0130,-0.0110,4593,2107,10535,80.4
C7,-0.1248,0.0262,-0.0219,-0.0042,-0.0252,0.0009,2427,-951,-3312,-5.4
C8,-0.2393,0.0754,-0.0681,0.0132,0.0002,-0.0072,-3746,2920,6389,47.4
C9,-0.2948,0.0517,-0.1792,0.0055,0.0218,0.0039,-1517,-5843,-9420,86.2
C10,-0.2126,-0.0544,-0.2736,0.0024,-0.0144,-0.0053,-1860,3484,879,29.6
C11,-0.0825,-0.0817,-0.2251,0.0013,-0.0168,0.0063,-3907,-2431,-9515,12.1
H12,0.2993,0.0013,0.3861,-0.0063,-0.0003,-0.0057,1370,120,360,5.4
H13,0.2455,-0.1073,0.2853,0.0045,0.0171,0.0013,-228,-13830,-2574,120.4
H14,0.1515,0.0293,0.3351,0.0089,0.0104,0.0126,-786,-283,-1274,13.0
H15,0.2969,0.0860,0.0014,0.0028,-0.0064,0.0025,566,1115,-1897,5.1
H16,0.0638,-0.1020,0.1137,-0.0128,-0.0125,-0.0094,2782,2629,-985,29.6
H17,-0.0950,0.0701,0.0615,-0.0120,-0.0188,-0.0097,1824,1008,3585,37.8
H18,-0.3166,0.1269,0.0059,0.0009,-0.0034,0.0003,2042,-605,-1041,-1.8
H19,-0.4020,0.0629,-0.2088,0.0006,0.0140,0.0033,1233,469,396,-4.3
H20,-0.2500,-0.0710,-0.3830,0.0011,0.0045,-0.0192,837,-44,2306,21.8
H21,-0.0072,-0.1183,-0.2924,0.0089,0.0008,0.0036,-17,-740,-230,0.8

Sum of the work: 713.4 kJ/mol. Energy above the relaxed shape: 704.7 kJ/mol

N#CCO[SiH2]c1cccs1

atom,x (nm),y (nm),z (nm),dx (nm),dy (nm),dz (nm),Fx (kJ/mol/nm),Fy (kJ/mol/nm),Fz (kJ/mol/nm),work (kJ/mol)
N1,0.0781,-0.3475,0.0210,0.0009,-0.0245,-0.0053,-9381,5991,-401,76.5
C2,-0.0352,-0.2756,0.0159,-0.0128,-0.0101,0.0014,10379,-6569,717,32.8
C3,-0.1544,-0.1974,0.0021,-0.0074,-0.0096,0.0007,8016,8243,-2669,70.2
O4,-0.1918,-0.1116,0.0990,-0.0179,-0.0011,-0.0164,1570,3099,3725,46.3
Si5,-0.0744,0.0053,0.1556,-0.0063,0.0027,-0.0181,690,-2222,611,10.7
C6,0.0069,0.0962,0.0117,-0.0023,0.0013,-0.0225,-475,-420,2146,23.9
C7,0.1472,0.0781,-0.0162,0.0129,0.0056,0.0030,-3702,-801,292,25.7
C8,0.1856,0.1412,-0.1273,0.0218,-0.0134,0.0037,-19856,3622,8578,224.8
C9,0.0704,0.2431,-0.1716,0.0101,0.0046,-0.0097,699,-3784,3264,21.0
S10,-0.1001,0.2266,-0.0678,-0.0286,0.0091,-0.0123,6261,-1971,-1218,91.0
H11,-0.1351,-0.1160,-0.0905,0.0028,0.0092,-0.0029,-337,-2753,1158,14.8
H12,-0.2295,-0.2457,-0.0050,0.0003,0.0112,0.0081,-8844,-6751,-2214,48.1
H13,-0.1492,0.0863,0.2487,0.0010,-0.0021,-0.0113,-399,423,37,0.9
H14,0.0366,-0.0742,0.2530,-0.0046,-0.0119,0.0049,-1328,1031,-1615,7.0
H15,0.2031,-0.0046,0.0177,0.0007,-0.0034,-0.0033,282,-704,1112,0.5
H16,0.2477,0.1543,-0.1786,-0.0091,0.0024,0.0069,16427,2347,-12160,113.9
H17,0.0747,0.3108,-0.2496,0.0192,-0.0007,-0.0086,-1,1220,-1361,-5.4

Sum of the work: 802.7 kJ/mol. Energy above the relaxed shape: 832.0 kJ/mol

O=CC[C@H](C=O)B(O)O

atom,x (nm),y (nm),z (nm),dx (nm),dy (nm),dz (nm),Fx (kJ/mol/nm),Fy (kJ/mol/nm),Fz (kJ/mol/nm),work (kJ/mol)
O1,-0.0156,-0.2539,0.1629,-0.0049,-0.0100,0.0184,7944,-4960,843,-13.1
C2,-0.1008,-0.1854,0.1379,0.0043,-0.0162,0.0028,-2594,5860,-3116,57.4
C3,-0.1195,-0.0638,0.0572,-0.0124,-0.0176,0.0085,3877,4230,-2780,73.1
C4,0.0128,-0.0228,-0.0152,-0.0158,-0.0074,-0.0033,3562,1373,2737,37.7
C5,0.1200,0.0252,0.0972,-0.0061,-0.0044,0.0033,-853,2853,1200,1.7
O6,0.0861,0.0773,0.2073,-0.0085,0.0129,0.0023,1053,-2100,-3228,21.7
B7,0.0277,0.0958,-0.1242,0.0034,0.0034,0.0044,1318,-1368,521,-1.1
O8,0.1486,0.1276,-0.1891,0.0146,-0.0011,0.0122,-1499,141,284,9.3
O9,-0.0876,0.1570,-0.1499,0.0065,0.0053,0.0077,-76,2717,-3929,8.2
H10,-0.1837,-0.1969,0.1808,0.0146,-0.0068,-0.0095,-7168,-1641,3836,65.0
H11,-0.1622,-0.0739,-0.0423,0.0206,-0.0127,-0.0138,-2096,-373,775,24.6
H12,-0.1311,0.0417,0.1118,0.0113,0.0045,0.0022,-1026,-2708,-609,12.6
H13,0.0745,-0.1009,-0.0524,0.0023,0.0056,0.0020,-8,-1399,-709,4.6
H14,0.2303,0.0426,0.0586,-0.0021,0.0111,-0.0049,-1568,-716,794,4.3
H15,0.2308,0.0812,-0.1722,0.0164,-0.0010,0.0064,-468,-158,256,2.9
H16,-0.0776,0.2159,-0.2387,0.0086,0.0011,-0.0093,-395,-1752,3127,17.2

Sum of the work: 326.1 kJ/mol. Energy above the relaxed shape: 327.3 kJ/mol

O[C@H](CS)CCl

atom,x (nm),y (nm),z (nm),dx (nm),dy (nm),dz (nm),Fx (kJ/mol/nm),Fy (kJ/mol/nm),Fz (kJ/mol/nm),work (kJ/mol)
O1,0.0381,-0.0032,-0.1797,0.0034,-0.0004,-0.0004,-2413,-751,-421,3.9
C2,0.0628,0.0154,-0.0439,-0.0020,0.0029,-0.0018,1555,-1667,818,4.7
C3,0.0303,-0.1144,0.0378,-0.0027,-0.0003,0.0014,969,6,-1278,2.2
S4,-0.1417,-0.1646,0.0246,-0.0008,0.0000,0.0006,-49,-230,-157,0.0
C5,-0.0070,0.1345,0.0059,0.0002,-0.0021,-0.0020,243,1194,1015,2.2
Cl6,0.0266,0.1654,0.1832,0.0001,-0.0032,0.0029,-77,-140,-705,0.8
H7,-0.0564,-0.0405,-0.1828,-0.0015,-0.0020,0.0014,1814,703,-171,2.2
H8,0.1718,0.0305,-0.0369,-0.0006,0.0012,-0.0008,-312,-39,142,0.0
H9,0.0897,-0.1960,-0.0102,0.0003,0.0005,-0.0033,-545,526,342,0.5
H10,0.0634,-0.1068,0.1398,0.0025,-0.0027,-0.0010,-68,98,365,0.4
H11,-0.1918,-0.0743,0.1083,-0.0018,0.0005,-0.0018,-92,182,171,0.0
H12,0.0243,0.2233,-0.0472,-0.0015,0.0002,0.0013,10,118,-44,0.0
H13,-0.1119,0.1222,-0.0016,0.0029,-0.0033,0.0010,-1033,0,-76,1.5

Sum of the work: 18.5 kJ/mol. Energy above the relaxed shape: 19.0 kJ/mol

COC(=O)[C@H]1CC[C@@H](C(C)C)C1

atom,x (nm),y (nm),z (nm),dx (nm),dy (nm),dz (nm),Fx (kJ/mol/nm),Fy (kJ/mol/nm),Fz (kJ/mol/nm),work (kJ/mol)
C1,0.2775,-0.3525,-0.1095,-0.0165,-0.0086,0.0045,5633,342,-26,48.0
O2,0.2589,-0.2211,-0.1426,0.0112,-0.0075,0.0084,-3578,3446,548,30.7
C3,0.1667,-0.1533,-0.0533,-0.0047,0.0000,0.0047,1995,1663,-2894,11.5
O4,0.1372,-0.1964,0.0511,-0.0084,0.0074,0.0027,-720,-1578,2056,0.0
C5,0.1198,-0.0140,-0.1068,0.0003,0.0069,0.0011,-2888,-5723,457,19.9
C6,-0.0188,-0.0557,-0.1850,-0.0049,-0.0099,-0.0026,323,4782,762,25.5
C7,-0.1269,-0.0170,-0.0750,-0.0071,0.0074,-0.0001,2698,-3059,1232,21.0
C8,-0.0673,0.1026,0.0061,0.0013,0.0042,0.0056,-1715,815,-2827,7.3
C9,-0.1399,0.1271,0.1424,-0.0067,0.0050,0.0059,9160,-4253,-801,43.7
C10,-0.0757,0.2350,0.2086,-0.0026,-0.0092,0.0033,-296,6332,-316,29.3
C11,-0.2708,0.1435,0.1282,0.0136,0.0055,0.0036,-12030,-1100,-2153,88.7
C12,0.0808,0.0750,0.0028,-0.0028,0.0004,-0.0049,1155,1374,2063,6.4
H13,0.1952,-0.4137,-0.0930,-0.0147,-0.0030,0.0043,-1366,-924,-95,-11.2
H14,0.3477,-0.3472,-0.0234,-0.0057,-0.0088,-0.0003,-894,-781,265,-5.9
H15,0.3558,-0.3750,-0.1886,0.0015,0.0031,0.0086,-1520,-1045,493,0.6
H16,0.1907,0.0086,-0.1745,-0.0035,-0.0117,0.0010,2173,1584,-2075,14.1
H17,-0.0293,0.0338,-0.2563,-0.0041,0.0042,0.0042,177,-1569,184,3.3
H18,-0.0187,-0.1498,-0.2368,-0.0007,-0.0062,-0.0067,-181,-309,96,-0.7
H19,-0.1124,-0.1076,-0.0017,0.0096,0.0025,0.0054,-1069,1357,-929,5.9
H20,-0.2244,-0.0145,-0.1189,-0.0048,-0.0034,-0.0024,-552,281,184,-0.6
H21,-0.0786,0.1955,-0.0583,0.0092,0.0089,0.0037,-413,-661,699,3.5
H22,-0.0931,0.0431,0.2041,0.0192,0.0093,0.0061,-1629,-66,-536,17.6
H23,0.0275,0.2380,0.2368,-0.0068,0.0045,0.0167,540,-511,-260,5.2
H24,-0.1328,0.2632,0.2914,-0.0139,0.0028,-0.0114,-616,-193,2075,7.8
H25,-0.1026,0.3404,0.1559,-0.0124,0.0067,0.0108,1069,-1973,217,12.1
H26,-0.3416,0.0485,0.0770,-0.0102,-0.0001,-0.0068,2406,1926,1321,16.9
H27,-0.2989,0.2195,0.0421,0.0096,-0.0023,-0.0167,574,-723,2081,13.8
H28,-0.3389,0.1542,0.2250,-0.0098,-0.0040,0.0031,1665,498,-1806,12.0
H29,0.1029,0.0340,0.1037,-0.0053,0.0071,0.0011,479,3,-703,1.6
H30,0.1439,0.1641,-0.0143,0.0039,-0.0033,-0.0155,-584,67,690,6.6

Sum of the work: 434.4 kJ/mol. Energy above the relaxed shape: 432.9 kJ/mol

O=C(O)[C@H](Cl)CC(F)(F)F

atom,x (nm),y (nm),z (nm),dx (nm),dy (nm),dz (nm),Fx (kJ/mol/nm),Fy (kJ/mol/nm),Fz (kJ/mol/nm),work (kJ/mol)
O1,0.0804,-0.2248,0.0803,-0.0028,0.0005,-0.0040,5208,-11695,-1996,6.2
C2,0.0355,-0.1290,0.1032,0.0043,-0.0104,0.0026,-5149,13408,677,79.9
O3,-0.0830,-0.0998,0.1643,0.0006,-0.0001,-0.0029,347,-532,373,0.4
C4,0.0918,0.0110,0.0488,0.0027,-0.0010,-0.0005,-1012,-43,37,1.4
Cl5,0.1523,0.0993,0.1875,-0.0017,-0.0013,-0.0025,417,306,587,1.3
C6,-0.0099,0.1049,-0.0225,0.0007,0.0038,0.0003,-2135,-3880,789,8.0
C7,-0.0553,0.0409,-0.1522,-0.0006,-0.0019,0.0024,-117,2486,-2346,5.1
F8,0.0466,0.0234,-0.2426,-0.0022,-0.0017,-0.0050,-627,162,1014,2.0
F9,-0.1136,-0.0732,-0.1376,0.0002,0.0031,0.0019,-576,-1098,277,1.5
F10,-0.1471,0.1260,-0.2218,-0.0054,0.0026,-0.0062,1424,-1285,1416,9.9
H11,-0.1147,-0.1828,0.2011,-0.0019,0.0038,0.0034,-308,-150,122,-0.2
H12,0.1742,-0.0065,-0.0185,0.0004,0.0064,-0.0047,261,-306,-14,0.9
H13,0.0283,0.1959,-0.0417,-0.0075,-0.0013,0.0022,1573,2858,-665,8.5
H14,-0.1020,0.1194,0.0384,-0.0034,0.0020,-0.0005,693,-231,-271,1.3

Sum of the work: 126.2 kJ/mol. Energy above the relaxed shape: 120.2 kJ/mol